Tautomeric equilibria (calculated, gas phase, 298.15 K, from a machine-learned potential, ±1.9 kJ/mol)

tautomer A: tautomer B, ΔH (A to B) (kJ/mol), ΔG (A to B) (kJ/mol)
O=[N+]([O-])c1cnc(O)cn1: O=C1C=NC(=[N+]([O-])O)C=N1, 81, 81
O=[N+]([O-])c1cnc(O)cn1: O=C1C=NC([N+](=O)[O-])C=N1, 107, 105
O=[N+]([O-])c1cnc(O)cn1: O=c1cnc([N+](=O)[O-])c[nH]1, 6, 5
OCc1cnc(Cc2ccccc2)cn1: OCC1=CNC(=Cc2ccccc2)C=N1, 70, 70
OCc1cnc(S)cn1: OCc1c[nH]c(=S)cn1, 12, 13
Oc1cnc(-c2ccccc2)cn1: O=c1cnc(-c2ccccc2)c[nH]1, 10, 9
Oc1cnc(Br)cn1: O=c1cnc(Br)c[nH]1, 15, 14
Oc1cnc(C(F)(F)F)cn1: O=c1cnc(C(F)(F)F)c[nH]1, 4, 4
Oc1cnc(C2CC2)cn1: O=c1cnc(C2CC2)c[nH]1, 18, 17
Oc1cnc(Cl)cn1: O=c1cnc(Cl)c[nH]1, 15, 15